## Reaction energies, calculated (isolated molecules, 298.15 K, ±0.019 to 0.06 eV)

reaction	reaction enthalpy (eV)	Gibbs energy of reaction (eV)	log10 K
CCC1(c2c(C(N)=O)cc(Cl)c(CC(=O)c3ccccc3)c2O)CC=CCC1 = C=C(CC)c1c(C(N)=O)cc(Cl)c(CC(=O)c2ccccc2)c1O + C=CC=C (1,3-butadiene)	1.218	0.525	-8.9
C=C(CC)c1c(O)c(CC(=O)c2ccccc2)c(Cl)c([N+](=O)[O-])c1C(N)=O + O (water) = C=C(CC)c1c(C(N)=O)cc(Cl)c(CC(=O)c2ccccc2)c1O + O[N+](=O)[O-] (nitric acid)	0.918	0.898	-15.2
CC(N)=O (acetamide) + CF (fluoromethane) = NC(=O)CF + C (methane)	-0.201	-0.100	1.7
CCF + NC=O (formamide) = NC(=O)CF + C (methane)	-0.292	-0.200	3.4
CC(C)(C)c1cccc(S)c1C(=O)O + CO (methanol) = COC(=O)c1c(S)cccc1C(C)(C)C + O (water)	-0.271	-0.224	3.8
COC(=O)c1c(C(C)(C)C)ccc(Cl)c1S + Cl (hydrogen chloride) = COC(=O)c1c(S)cccc1C(C)(C)C + ClCl (chlorine)	1.247	1.211	-20.5
OC(c1ccccc1Cl)C1CC1 + Cl (hydrogen chloride) = OC(c1ccccc1)C1CC1 + ClCl (chlorine)	1.271	1.237	-20.9
O=[N+]([O-])c1ccc(C(O)C2CC2)cc1 + O (water) = OC(c1ccccc1)C1CC1 + O[N+](=O)[O-] (nitric acid)	1.353	1.293	-21.9
CC(O)COC(=O)C(N)C(F)(F)F = CC(=O)COC(=O)C(N)C(F)(F)F + [H][H] (hydrogen)	0.705	0.291	-4.9
CC(COC(=O)C(N)C(F)(F)F)=NO + O (water) = CC(=O)COC(=O)C(N)C(F)(F)F + NO (hydroxylamine)	0.458	0.404	-6.8
CCC(Cl)c1ccc(C(F)(F)F)c([N+](=O)[O-])c1 + O (water) = CCC(Cl)c1ccc(C(F)(F)F)cc1 + O[N+](=O)[O-] (nitric acid)	0.942	0.862	-14.6
CCCCl + Cc1ccc(C(F)(F)F)cc1 = CCC(Cl)c1ccc(C(F)(F)F)cc1 + C (methane)	-0.160	-0.022	0.4
Cc1cc(Cl)c2nc(C(F)(F)F)[nH]c2c1 + Cl (hydrogen chloride) = Cc1ccc2nc(C(F)(F)F)[nH]c2c1 + ClCl (chlorine)	1.211	1.187	-20.1
Cc1ccc2nc(C)[nH]c2c1 + FC(F)F (fluoroform) = Cc1ccc2nc(C(F)(F)F)[nH]c2c1 + C (methane)	0.044	0.141	-2.4
CNC(=O)C(N)C(=O)O + CO (methanol) = CNC(=O)C(N)C(=O)OC + O (water)	-0.020	-0.006	0.1
CNC(=O)C(C)N + COC=O (methyl formate) = CNC(=O)C(N)C(=O)OC + C (methane)	-0.304	-0.213	3.6
COc1[nH]c(CNc2nnon2)c2c1C1CCCCCC1C2 = COc1[nH]c(C=Nc2nnon2)c2c1C1CCCCCC1C2 + [H][H] (hydrogen)	0.674	0.301	-5.1
COc1[nH]c(C=Nc2nnon2)c2c1C1CC(Cl)CCCC1C2 + Cl (hydrogen chloride) = COc1[nH]c(C=Nc2nnon2)c2c1C1CCCCCC1C2 + ClCl (chlorine)	1.478	1.429	-24.2
C#C (acetylene) + Cc1ccccc1OC(=O)C1(C#N)CCC1 = C#Cc1ccccc1OC(=O)C1(C#N)CCC1 + C (methane)	-0.321	-0.303	5.1
C#Cc1c(OC(=O)C2(C#N)CCC2)cccc1[N+](=O)[O-] + O (water) = C#Cc1ccccc1OC(=O)C1(C#N)CCC1 + O[N+](=O)[O-] (nitric acid)	1.008	0.946	-16.0
CC(C)c1nnc(C2CC2)cc1[N+](=O)[O-] + O (water) = CC(C)c1ccc(C2CC2)nn1 + O[N+](=O)[O-] (nitric acid)	1.084	1.020	-17.2
CC(C)(Cl)c1ccc(C2CC2)nn1 + Cl (hydrogen chloride) = CC(C)c1ccc(C2CC2)nn1 + ClCl (chlorine)	1.377	1.330	-22.5